**Calculated conformers of NN[C@@H]1CC[C@@H](Cl)CS1 (gas phase, atoms numbered as in the SMILES, hydrogens last, from a machine-learned potential, ±0.1 kcal/mol)**

| conformer | shape | relative energy (kcal/mol) |
| --- | --- | --- |
| 1 | H10-N1-N2-C3 -32°; N1-N2-C3-C4 -177°; N2 on C3 equatorial; Cl7 on C6 equatorial | 0.00 |
| 2 | H10-N1-N2-C3 35°; N1-N2-C3-C4 -167°; N2 on C3 axial; Cl7 on C6 axial | 1.48 |
| 3 | H10-N1-N2-C3 151°; N1-N2-C3-C4 -72°; N2 on C3 equatorial; Cl7 on C6 equatorial | 2.70 |
| 4 | H10-N1-N2-C3 -32°; N1-N2-C3-C4 -73°; N2 on C3 equatorial; Cl7 on C6 equatorial | 2.84 |
| 5 | H10-N1-N2-C3 85°; N1-N2-C3-C4 54°; N2 on C3 equatorial; Cl7 on C6 equatorial | 3.98 |